A relaxed molecule, calculated positions (Å). Atoms in the order of the SMILES, hydrogens last

**C=C(CO/C=C/CC(=O)O)[N+](=O)[O-]**

Positions:
C1 -1.328 -1.702 -3.021
C2 -1.718 -0.750 -2.185
C3 -1.044 -0.315 -0.924
O4 0.092 -1.133 -0.752
C5 0.852 -0.851 0.338
C6 0.640 0.095 1.252
C7 1.580 0.278 2.398
C8 2.164 1.667 2.452
O9 1.847 2.596 1.759
O10 3.106 1.762 3.414
N11 -2.946 -0.002 -2.484
O12 -3.257 0.864 -1.671
O13 -3.576 -0.272 -3.492
H14 -1.907 -1.916 -3.905
H15 -0.427 -2.253 -2.807
H16 -1.724 -0.417 -0.075
H17 -0.757 0.738 -0.992
H18 1.700 -1.519 0.387
H19 -0.198 0.773 1.187
H20 1.083 0.116 3.357
H21 2.404 -0.436 2.361
H22 3.416 2.676 3.402

Bonds of each atom but hydrogen, with their lengths:
C1: C2 1.326, H14 1.078, H15 1.078
C2: C1 1.326, C3 1.495, N11 1.469
C3: C2 1.495, O4 1.410, H16 1.093, H17 1.094
O4: C3 1.410, C5 1.358
C5: O4 1.358, C6 1.332, H18 1.081
C6: C5 1.332, C7 1.493, H19 1.080
C7: C6 1.493, C8 1.508, H20 1.092, H21 1.091
C8: C7 1.508, O9 1.202, O10 1.350
O9: C8 1.202
O10: C8 1.350, H22 0.965
N11: C2 1.469, O12 1.228, O13 1.219
O12: N11 1.228
O13: N11 1.219

Double bonds: C1=C2, C5=C6, C8=O9, N11=O12

C5=C6 E: O4 and C7 on opposite sides